Reaction enthalpies from bond strengths, calculated (isolated molecules, 298.15 K, bond dissociation enthalpies in kJ/mol, ±2 kJ/mol)

CC(=O)NCC(O)CO + ClCl (chlorine) -> OCCl + CC(=O)NCC(O)Cl: ΔH -95.5 kJ/mol
  broken: C-C in CC(=O)NCC(O)CO 357.6, Cl-Cl in ClCl (chlorine) 242.0
  formed: C-Cl in OCCl 348.1, C-Cl in CC(=O)NCC(O)Cl 347.0

C=C(C)C1CNC1=O + OO (hydrogen peroxide) -> C=C(C)C1C(=O)NC1O + O (water): ΔH -297.1 kJ/mol
  broken: C-H in C=C(C)C1CNC1=O 410.4, O-O in OO (hydrogen peroxide) 209.5
  formed: C-O in C=C(C)C1C(=O)NC1O 420.6, H-O in O (water) 496.4